**Tautomers, computed (isolated molecules, 298.15 K, ±3 kJ/mol)**

{"tautomer_a": "CP(C)N(C1=CC(N=O)=CNN1)c1cn[nH]c1", "tautomer_b": "CP(C)N(c1cn[nH]c1)c1cc(NO)cnn1", "delta_h_a_to_b_kj_per_mol": -134, "delta_g_a_to_b_kj_per_mol": -133, "b_at_equilibrium": ">99"}
{"tautomer_a": "CP(C)N(c1cn[nH]c1)c1cc(=NO)cn[nH]1", "tautomer_b": "CP(C)N(c1cn[nH]c1)c1cc(NO)cnn1", "delta_h_a_to_b_kj_per_mol": 15, "delta_g_a_to_b_kj_per_mol": 14, "b_at_equilibrium": "<1"}
{"tautomer_a": "CP(C)N=c1[nH]cco1", "tautomer_b": "CP(C)Nc1ncco1", "delta_h_a_to_b_kj_per_mol": -41, "delta_g_a_to_b_kj_per_mol": -40, "b_at_equilibrium": ">99"}